**Reaction enthalpies from bond strengths (calculated, gas phase, 298.15 K, bond dissociation enthalpies in kJ/mol, machine-learned potential, ±2 kJ/mol)**

CSC(C)(C)CNC(C)=O + Cl → CCl + CSC(C)(C)CNC=O
Broken: C-C in CSC(C)(C)CNC(C)=O 371, Cl-H in Cl 431
Formed: C-Cl in CCl 350, C-H in CSC(C)(C)CNC=O 395
ΔH = 802 - 745 = 57 kJ/mol